## Reaction energies (computed, isolated molecules, 298.15 K, from a machine-learned potential, ±0.6 kcal/mol)

| reaction | type | ΔH (kcal/mol) | ΔG (kcal/mol) |
| --- | --- | --- | --- |
| COC1CC(N(C)C)C1 + hydrogen, [H][H] -> COC(C)CCN(C)C | opening of the four-membered ring with hydrogen | -30.9 | -23.8 |
| COC1CC(N(C)C)C1 + hydrogen, [H][H] -> COCCC(C)N(C)C | opening of the four-membered ring with hydrogen | -28.5 | -21.2 |
| COC1CC(N(C)C)C1 + chlorine, ClCl -> COC1(Cl)CC(N(C)C)C1 + hydrogen chloride, Cl | chlorination of a saturated carbon | -35.3 | -34.4 |
| COC1CC(N(C)C)C1 + chlorine, ClCl -> COC1CC(N(C)C)C1Cl + hydrogen chloride, Cl | chlorination of a saturated carbon | -32.3 | -31.9 |